**Computed vibrations (isolated molecules, harmonic)**

CO/C=N\Cc1ccco1, C7H9NO2

Frequencies (harmonic, cm-1): 23, 62, 82, 94, 152, 196, 226, 328, 441, 480, 611, 629, 646, 740, 792, 824, 877, 898, 925, 959, 1000, 1004, 1025, 1070, 1104, 1148, 1169, 1184, 1234, 1247, 1251, 1257, 1376, 1407, 1437, 1478, 1484, 1510, 1512, 1555, 1652, 1740, 3015, 3039, 3048, 3114, 3137, 3169, 3261, 3283, 3293
Zero-point energy: 402 kJ/mol
Entropy at 298.15 K (vibrations below 60 cm^-1 counted as 60): 416.1 J/(mol K)
Rotational constants (GHz): 5.804, 0.536, 0.493

OCCPCCO, C4H11O2P

Frequencies (harmonic, cm-1): 91, 102, 141, 173, 239, 262, 275, 396, 445, 467, 641, 658, 686, 720, 793, 854, 919, 950, 953, 993, 1029, 1078, 1106, 1172, 1192, 1217, 1233, 1310, 1322, 1398, 1406, 1412, 1442, 1456, 1470, 1512, 1516, 2418, 3002, 3032, 3046, 3055, 3084, 3094, 3109, 3120, 3694, 3808
Zero-point energy: 404 kJ/mol
Entropy at 298.15 K (vibrations below 60 cm^-1 counted as 60): 382.1 J/(mol K)
Rotational constants (GHz): 2.501, 1.815, 1.239

CS(=O)(=O)NC(=O)NC1CC1, C5H10N2O3S

Frequencies (harmonic, cm-1): 44, 47, 80, 111, 129, 207, 233, 280, 315, 352, 372, 398, 446, 524, 527, 570, 609, 668, 768, 773, 780, 837, 868, 902, 958, 988, 990, 1030, 1053, 1068, 1078, 1131, 1186, 1199, 1210, 1253, 1288, 1360, 1365, 1413, 1430, 1464, 1468, 1470, 1515, 1568, 1793, 3063, 3154, 3161, 3167, 3168, 3178, 3244, 3258, 3572, 3602
Zero-point energy: 435 kJ/mol
Entropy at 298.15 K (vibrations below 60 cm^-1 counted as 60): 446.1 J/(mol K)
Rotational constants (GHz): 1.978, 0.574, 0.514

c1ccc(S[C@H]2CCOCCCO2)cc1, C12H16O2S

Frequencies (harmonic, cm-1): 25, 44, 66, 106, 173, 190, 201, 226, 243, 255, 327, 340, 379, 407, 433, 449, 486, 504, 524, 557, 624, 705, 711, 751, 763, 786, 854, 860, 865, 905, 923, 929, 941, 991, 1005, 1008, 1014, 1038, 1048, 1084, 1099, 1109, 1116, 1132, 1158, 1173, 1205, 1212, 1235, 1266, 1278, 1298, 1306, 1312, 1330, 1357, 1371, 1396, 1405, 1412, 1416, 1427, 1466, 1474, 1478, 1506, 1514, 1517, 1527, 1620, 1634, 2986, 3014, 3031, 3038, 3054, 3069, 3077, 3081, 3086, 3095, 3104, 3178, 3185, 3194, 3206, 3213
Zero-point energy: 688 kJ/mol
Entropy at 298.15 K (vibrations below 60 cm^-1 counted as 60): 485.6 J/(mol K)
Rotational constants (GHz): 1.371, 0.268, 0.252

C[C@]1(COc2nnon2)CCN[C@H]1O, C7H12N4O3

Frequencies (harmonic, cm-1): 28, 50, 77, 104, 126, 172, 197, 234, 264, 274, 313, 351, 361, 373, 496, 522, 543, 600, 638, 641, 746, 755, 760, 798, 836, 892, 924, 932, 935, 968, 978, 1002, 1036, 1049, 1051, 1092, 1106, 1140, 1167, 1205, 1215, 1244, 1255, 1294, 1321, 1336, 1339, 1362, 1387, 1409, 1426, 1435, 1450, 1488, 1496, 1502, 1510, 1516, 1540, 1640, 3040, 3043, 3049, 3051, 3062, 3092, 3113, 3117, 3129, 3133, 3594, 3833
Zero-point energy: 551 kJ/mol
Entropy at 298.15 K (vibrations below 60 cm^-1 counted as 60): 472.6 J/(mol K)
Rotational constants (GHz): 1.924, 0.335, 0.328

C=C(C=O)CO/C=C/c1ccccc1, C12H12O2

Frequencies (harmonic, cm-1): 27, 41, 57, 89, 121, 138, 176, 211, 250, 267, 326, 401, 410, 430, 454, 515, 521, 628, 654, 676, 706, 716, 760, 832, 855, 871, 899, 927, 957, 971, 985, 989, 1002, 1010, 1017, 1034, 1051, 1058, 1100, 1172, 1200, 1202, 1265, 1269, 1306, 1313, 1340, 1360, 1369, 1389, 1439, 1461, 1483, 1503, 1533, 1624, 1652, 1687, 1698, 1745, 2946, 3019, 3057, 3154, 3172, 3178, 3189, 3192, 3196, 3206, 3209, 3259
Zero-point energy: 550 kJ/mol
Entropy at 298.15 K (vibrations below 60 cm^-1 counted as 60): 480.6 J/(mol K)
Rotational constants (GHz): 2.057, 0.239, 0.217